Vibrations (computed, isolated molecules, harmonic):

**C=CC[C@H](C=C)OC/C=C\C(N)=O, C10H15NO2**

Harmonic vibrations (cm^-1): 19, 34, 56, 59, 72, 92, 112, 140, 180, 190, 215, 295, 307, 337, 344, 398, 410, 469, 506, 547, 556, 654, 661, 707, 739, 813, 862, 871, 934, 939, 951, 959, 971, 1015, 1021, 1031, 1046, 1054, 1084, 1104, 1144, 1164, 1176, 1235, 1252, 1267, 1294, 1314, 1316, 1318, 1350, 1372, 1398, 1456, 1465, 1468, 1479, 1490, 1627, 1691, 1694, 1695, 1752, 2989, 3020, 3032, 3056, 3090, 3140, 3140, 3152, 3164, 3173, 3184, 3233, 3235, 3613, 3752
Zero-point energy: 147.5 kcal/mol
Entropy at 298.15 K (vibrations below 60 cm^-1 counted as 60): 522.6 J/(mol K)
Rotational constants (GHz): 1.283, 0.331, 0.286

**C=CC[C@H](C=C)OC/C=C/C=O, C10H14O2**

Harmonic vibrations (cm^-1): 21, 45, 65, 67, 86, 109, 136, 162, 165, 254, 264, 300, 334, 364, 380, 440, 514, 551, 633, 643, 745, 775, 867, 937, 939, 947, 950, 987, 1002, 1016, 1019, 1019, 1044, 1058, 1073, 1140, 1145, 1178, 1198, 1250, 1256, 1268, 1300, 1313, 1319, 1328, 1353, 1368, 1419, 1432, 1460, 1465, 1491, 1504, 1694, 1697, 1699, 1752, 2913, 2970, 2980, 3010, 3040, 3091, 3140, 3140, 3144, 3148, 3153, 3215, 3235, 3238
Zero-point energy: 136.3 kcal/mol
Entropy at 298.15 K (vibrations below 60 cm^-1 counted as 60): 496.6 J/(mol K)
Rotational constants (GHz): 1.766, 0.346, 0.304